**Conformers (calculated, isolated molecules, atoms numbered as in the SMILES, hydrogens last, ±0.4 kJ/mol)**

C=Cc1nc(CO)co1:

{"conformer": "1", "shape": "C1-C2-C3-N4 180°; N4-C5-C6-O7 56°; C5-C6-O7-H15 -49°", "delta_e_kj_per_mol": 0.0}
{"conformer": "2", "shape": "C1-C2-C3-N4 -1°; N4-C5-C6-O7 -55°; C5-C6-O7-H15 48°", "delta_e_kj_per_mol": 2.2}
{"conformer": "3", "shape": "C1-C2-C3-N4 179°; N4-C5-C6-O7 -169°; C5-C6-O7-H15 68°", "delta_e_kj_per_mol": 3.8}
{"conformer": "4", "shape": "C1-C2-C3-N4 -180°; N4-C5-C6-O7 -180°; C5-C6-O7-H15 -180°", "delta_e_kj_per_mol": 4.3}
{"conformer": "5", "shape": "C1-C2-C3-N4 0°; N4-C5-C6-O7 180°; C5-C6-O7-H15 180°", "delta_e_kj_per_mol": 6.6}

Cc1ccc(CCCC=O)cc1:

{"conformer": "1", "shape": "C4-C5-C6-C7 -70°; C5-C6-C7-C8 -57°; C6-C7-C8-C9 -69°; C7-C8-C9-O10 -4°", "delta_e_kj_per_mol": 0.0}
{"conformer": "2", "shape": "C4-C5-C6-C7 -69°; C5-C6-C7-C8 -61°; C6-C7-C8-C9 -180°; C7-C8-C9-O10 -1°", "delta_e_kj_per_mol": 1.4}
{"conformer": "3", "shape": "C4-C5-C6-C7 -85°; C5-C6-C7-C8 180°; C6-C7-C8-C9 -72°; C7-C8-C9-O10 -6°", "delta_e_kj_per_mol": 2.1}
{"conformer": "4", "shape": "C4-C5-C6-C7 -98°; C5-C6-C7-C8 64°; C6-C7-C8-C9 67°; C7-C8-C9-O10 -117°", "delta_e_kj_per_mol": 2.9}
{"conformer": "5", "shape": "C4-C5-C6-C7 -89°; C5-C6-C7-C8 180°; C6-C7-C8-C9 -180°; C7-C8-C9-O10 0°", "delta_e_kj_per_mol": 3.9}

C=CN1CCN(N(C)C)CC1:

{"conformer": "1", "shape": "C1-C2-N3-C4 143°; C5-N6-N7-C8 82°", "delta_e_kj_per_mol": 0.0}
{"conformer": "2", "shape": "C1-C2-N3-C4 -9°; C5-N6-N7-C8 -53°", "delta_e_kj_per_mol": 15.8}
{"conformer": "3", "shape": "C1-C2-N3-C4 -156°; C5-N6-N7-C8 82°", "delta_e_kj_per_mol": 29.2}
{"conformer": "4", "shape": "C1-C2-N3-C4 -155°; C5-N6-N7-C8 -48°", "delta_e_kj_per_mol": 29.7}
{"conformer": "5", "shape": "C1-C2-N3-C4 -12°; C5-N6-N7-C8 153°", "delta_e_kj_per_mol": 33.8}

N#CC[C@H]1O[C@H]1Oc1ccccc1:

{"conformer": "1", "shape": "C2-C3-C4-O5 -167°; O5-C6-O7-C8 -87°; C6-O7-C8-C9 23°", "delta_e_kj_per_mol": 0.0}
{"conformer": "2", "shape": "C2-C3-C4-O5 84°; O5-C6-O7-C8 -86°; C6-O7-C8-C9 -160°", "delta_e_kj_per_mol": 1.9}
{"conformer": "3", "shape": "C2-C3-C4-O5 79°; O5-C6-O7-C8 -84°; C6-O7-C8-C9 19°", "delta_e_kj_per_mol": 2.0}
{"conformer": "4", "shape": "C2-C3-C4-O5 -171°; O5-C6-O7-C8 167°; C6-O7-C8-C9 162°", "delta_e_kj_per_mol": 6.0}